**Conformers, calculated (isolated molecules, atoms numbered as in the SMILES, hydrogens last, machine-learned potential, ±0.4 kJ/mol)**

Cc1ccc(C[C@H](Br)C(C)(C)C)cc1:

conformer	shape	energy above the lowest (kJ/mol)
1	C4-C5-C6-C7 -74°; C5-C6-C7-Br8 -68°; C6-C7-C9-C10 56°	0.00
2	C4-C5-C6-C7 -124°; C5-C6-C7-Br8 -161°; C6-C7-C9-C10 -65°	6.71
3	C4-C5-C6-C7 -72°; C5-C6-C7-Br8 74°; C6-C7-C9-C10 -51°	8.36

Cc1ccc(C[C@H](Br)C(F)(F)F)cc1:

conformer	shape	energy above the lowest (kJ/mol)
1	C4-C5-C6-C7 -78°; C5-C6-C7-Br8 -68°; C6-C7-C9-F10 180°	0.00
2	C4-C5-C6-C7 -106°; C5-C6-C7-Br8 -167°; C6-C7-C9-F10 176°	5.75
3	C4-C5-C6-C7 92°; C5-C6-C7-Br8 64°; C6-C7-C9-F10 -168°	7.32
4	C4-C5-C6-C7 -87°; C5-C6-C7-Br8 65°; C6-C7-C9-F10 -168°	7.33

Cc1ccc(C[C@H](Br)C(N)=O)cc1:

conformer	shape	energy above the lowest (kJ/mol)
1	C4-C5-C6-C7 -96°; C5-C6-C7-Br8 66°; C6-C7-C9-N10 116°; C7-C9-N10-H22 -176°	0.00
2	C4-C5-C6-C7 -74°; C5-C6-C7-Br8 -66°; C6-C7-C9-N10 108°; C7-C9-N10-H22 179°	2.61
3	C4-C5-C6-C7 -92°; C5-C6-C7-Br8 -168°; C6-C7-C9-N10 -154°; C7-C9-N10-H22 -169°	4.06
4	C4-C5-C6-C7 85°; C5-C6-C7-Br8 -177°; C6-C7-C9-N10 68°; C7-C9-N10-H22 26°	6.85
5	C4-C5-C6-C7 -88°; C5-C6-C7-Br8 -175°; C6-C7-C9-N10 68°; C7-C9-N10-H22 173°	7.10

Cc1ccc(C[C@H](Br)S(C)(=O)=O)cc1:

conformer	shape	energy above the lowest (kJ/mol)
1	C4-C5-C6-C7 100°; C5-C6-C7-Br8 -68°; C6-C7-S9-C10 178°	0.00
2	C4-C5-C6-C7 98°; C5-C6-C7-Br8 68°; C6-C7-S9-C10 80°	1.27
3	C4-C5-C6-C7 100°; C5-C6-C7-Br8 -71°; C6-C7-S9-C10 64°	3.20
4	C4-C5-C6-C7 69°; C5-C6-C7-Br8 -174°; C6-C7-S9-C10 -81°	7.72
5	C4-C5-C6-C7 -91°; C5-C6-C7-Br8 60°; C6-C7-S9-C10 -165°	9.42

Cc1ccc(C[C@H](Br)c2ccc(C)cc2)cc1:

conformer	shape	energy above the lowest (kJ/mol)
1	C4-C5-C6-C7 -94°; C5-C6-C7-Br8 -175°; C6-C7-C9-C10 -111°	0.00
2	C4-C5-C6-C7 88°; C5-C6-C7-Br8 -173°; C6-C7-C9-C10 63°	0.12
3	C4-C5-C6-C7 -94°; C5-C6-C7-Br8 -174°; C6-C7-C9-C10 66°	0.26
4	C4-C5-C6-C7 -93°; C5-C6-C7-Br8 -175°; C6-C7-C9-C10 65°	0.29
5	C4-C5-C6-C7 -87°; C5-C6-C7-Br8 72°; C6-C7-C9-C10 78°	5.40

Cc1ccc(C[C@H](Br)c2ccccc2)cc1:

conformer	shape	energy above the lowest (kJ/mol)
1	C4-C5-C6-C7 -94°; C5-C6-C7-Br8 -173°; C6-C7-C9-C10 65°	0.00
2	C4-C5-C6-C7 -96°; C5-C6-C7-Br8 -175°; C6-C7-C9-C10 -110°	0.05
3	C4-C5-C6-C7 -90°; C5-C6-C7-Br8 -173°; C6-C7-C9-C10 -113°	0.05
4	C4-C5-C6-C7 105°; C5-C6-C7-Br8 -63°; C6-C7-C9-C10 -116°	4.70
5	C4-C5-C6-C7 -89°; C5-C6-C7-Br8 68°; C6-C7-C9-C10 -98°	5.36